Bonds broken and formed (computed, gas phase, 298.15 K, bond dissociation enthalpies in kcal/mol, ±0.5 kcal/mol)

N#CCNC(=O)c1cccc(N)c1 + ClCl -> Cl + N#CCNC(=O)c1cccc(N)c1Cl: ΔH -27.1 kcal/mol
  broken: H-C in N#CCNC(=O)c1cccc(N)c1 112.2, Cl-Cl in ClCl 57.8
  formed: H-Cl in Cl 103.0, C-Cl in N#CCNC(=O)c1cccc(N)c1Cl 94.1

O=CC(=O)Br + N -> NBr + O=CC=O: ΔH 31.9 kcal/mol
  broken: Br-C in O=CC(=O)Br 64.4, N-H in N 107.2
  formed: Br-N in NBr 52.1, C-H in O=CC=O 87.6